## Conformers (calculated, isolated molecules, atoms numbered as in the SMILES, hydrogens last, ±0.004 eV)

### C1CCN[C@@H]2[C@H](CC1)CCC[C@@H]1CCCC[C@@H]12

| conformer | shape | energy above the lowest (eV) |
| --- | --- | --- |
| 1 | differs in other angles | 0.000 |
| 2 | differs in other angles | 0.016 |
| 3 | differs in other angles | 0.086 |
| 4 | differs in other angles | 0.110 |
| 5 | C11 on C12 axial; C5 on C17 equatorial | 0.136 |

### C1CCN[C@@H]2[C@H](CC1)CCC[C@H]1CCCC[C@@H]12

| conformer | shape | energy above the lowest (eV) |
| --- | --- | --- |
| 1 | differs in other angles | 0.000 |
| 2 | differs in other angles | 0.032 |
| 3 | differs in other angles | 0.071 |
| 4 | differs in other angles | 0.081 |
| 5 | C11 on C12 equatorial; C5 on C17 equatorial | 0.082 |